## Calculated tautomers (gas phase, 298.15 K, machine-learned potential, ±0.4 kcal/mol)

tautomer A: tautomer B; ΔH (A to B) (kcal/mol); ΔG (A to B) (kcal/mol)
CN1CCC(=C(O)O)C1: CN1CCC(C(=O)O)C1; -25.9; -24.4